Bond lengths and angles (calculated, gas phase, atoms numbered as in the SMILES, hydrogens last)

CNC#CNC(=O)c1nc(C(=O)OC(F)F)c(Cl)nc1N

bond: length (Å)
- C1-N2: 1.460
- N2-C3: 1.346
- C3#C4: 1.206
- C4-N5: 1.351
- N5-C6: 1.363
- C6=O7: 1.221
- C6-C8: 1.491
- C8:N9: 1.315
- N9:C10: 1.335
- C10-C11: 1.483
- C11=O12: 1.198
- C11-O13: 1.367
- O13-C14: 1.384
- C14-F15: 1.340
- C14-F16: 1.335
- C10:C17: 1.407
- C17-Cl18: 1.714
- C17:N19: 1.316
- N19:C20: 1.341
- C20-N21: 1.334
- C20:C8: 1.424
- C1-H22: 1.087
- C1-H23: 1.092
- C1-H24: 1.087
- N2-H25: 1.007
- N5-H26: 1.010
- C14-H27: 1.084
- N21-H28: 1.003
- N21-H29: 1.009

angle: value (degrees)
- C1-N2-C3: 117.1
- N2-C3-C4: 175.6
- C3-C4-N5: 176.7
- C4-N5-C6: 122.8
- N5-C6-O7: 124.2
- N5-C6-C8: 113.6
- O7-C6-C8: 122.3
- C6-C8-N9: 117.8
- C6-C8-C20: 121.8
- N9-C8-C20: 120.4
- C8-N9-C10: 120.4
- N9-C10-C11: 117.0
- N9-C10-C17: 118.4
- C11-C10-C17: 124.5

CNC#CO[C@H]1CCNC[C@H]1C(C)(C)C

bond: length (Å)
- C1-N2: 1.460
- N2-C3: 1.359
- C3#C4: 1.206
- C4-O5: 1.308
- O5-C6: 1.460
- C6-C7: 1.520
- C7-C8: 1.519
- C8-N9: 1.459
- N9-C10: 1.461
- C10-C11: 1.528
- C11-C12: 1.552
- C12-C13: 1.531
- C12-C14: 1.529
- C12-C15: 1.531
- C11-C6: 1.524
- C1-H16: 1.087
- C1-H17: 1.087
- C1-H18: 1.093
- N2-H19: 1.008
- C6-H20: 1.090
- C7-H21: 1.092
- C7-H22: 1.091
- C8-H23: 1.099
- C8-H24: 1.089
- N9-H25: 1.011
- C10-H26: 1.089
- C10-H27: 1.098
- C11-H28: 1.096
- C13-H29: 1.090
- C13-H30: 1.091
- C13-H31: 1.087
- C14-H32: 1.090
- C14-H33: 1.091
- C14-H34: 1.092
- C15-H35: 1.091
- C15-H36: 1.091
- C15-H37: 1.090

angle: value (degrees)
- C1-N2-C3: 115.8
- N2-C3-C4: 176.2
- C3-C4-O5: 178.7
- C4-O5-C6: 113.8
- O5-C6-C7: 109.6
- O5-C6-C11: 107.7
- C7-C6-C11: 111.8
- C6-C7-C8: 111.5
- C7-C8-N9: 108.8
- C8-N9-C10: 110.5
- N9-C10-C11: 109.4
- C10-C11-C12: 113.8
- C10-C11-C6: 109.2
- C12-C11-C6: 115.8

CNC#CO[C@H]1CCNC[C@@H]1C(C)(C)C

bond: length (Å)
- C1-N2: 1.459
- N2-C3: 1.359
- C3#C4: 1.206
- C4-O5: 1.309
- O5-C6: 1.454
- C6-C7: 1.516
- C7-C8: 1.517
- C8-N9: 1.454
- N9-C10: 1.457
- C10-C11: 1.535
- C11-C12: 1.558
- C12-C13: 1.532
- C12-C14: 1.532
- C12-C15: 1.530
- C11-C6: 1.524
- C1-H16: 1.087
- C1-H17: 1.087
- C1-H18: 1.093
- N2-H19: 1.007
- C6-H20: 1.094
- C7-H21: 1.091
- C7-H22: 1.091
- C8-H23: 1.089
- C8-H24: 1.102
- N9-H25: 1.011
- C10-H26: 1.086
- C10-H27: 1.103
- C11-H28: 1.095
- C13-H29: 1.092
- C13-H30: 1.091
- C13-H31: 1.090
- C14-H32: 1.092
- C14-H33: 1.092
- C14-H34: 1.086
- C15-H35: 1.092
- C15-H36: 1.090
- C15-H37: 1.091

angle: value (degrees)
- C1-N2-C3: 115.9
- N2-C3-C4: 175.7
- C3-C4-O5: 177.1
- C4-O5-C6: 113.5
- O5-C6-C7: 109.2
- O5-C6-C11: 109.4
- C7-C6-C11: 112.4
- C6-C7-C8: 109.8
- C7-C8-N9: 108.2
- C8-N9-C10: 111.8
- N9-C10-C11: 110.8
- C10-C11-C12: 113.2
- C10-C11-C6: 106.1
- C12-C11-C6: 114.7